Computed bonds broken and formed (gas phase, 298.15 K, bond dissociation enthalpies in kcal/mol, ±0.5 kcal/mol)

CCC1COC(CO)C1 + hydrogen fluoride, F -> CCC1COC(F)C1 + methanol, CO; broken C-C in CCC1COC(CO)C1 84.4, F-H in hydrogen fluoride, F 136.3; formed C-F in CCC1COC(F)C1 117.7, C-H in methanol, CO 96.0; ΔH 220.7 - 213.7 = 7.0 kcal/mol

CC#CC#[N+][O-] + chloromethane, CCl -> CC#CC + [O-][N+]#CCl; broken C-C in CC#CC#[N+][O-] 132.7, C-Cl in chloromethane, CCl 83.6; formed C-C in CC#CC 125.1, C-Cl in [O-][N+]#CCl 74.7; ΔH 216.3 - 199.8 = 16.5 kcal/mol